# Geometry, calculated (gas phase, Å, at the energy minimum)

13
C5H6NP
P 0.6531 1.3187 -0.4444
C 1.0127 -1.3713 -0.3813
C -0.4391 1.1030 1.0492
H 1.9591 -2.8952 1.0041
H 0.8799 -0.3297 -2.2004
N -2.7984 0.1863 0.4118
C 0.4016 -0.3513 -1.2210
H -0.6591 -0.5602 -1.3624
C -1.7654 0.6004 0.7285
H -0.3033 2.0003 -1.2303
C 1.5161 -2.1707 0.3673
H -0.5179 2.0630 1.5567
H 0.0608 0.4068 1.7223
SMILES: C#CC[P@H]CC#N

26
C7H13BF2O2S
C -2.3685 -1.0507 -0.3359
H 2.8669 2.7016 -1.6519
H -0.6447 -1.3296 -1.6270
C 0.0799 0.3721 1.6793
C -1.7808 -1.3229 1.0509
H -3.1690 -0.3146 -0.2329
O 3.0197 1.8747 -2.1150
C 1.9373 0.9823 0.0538
H 3.0570 -0.4746 -2.7723
C -1.3962 -0.5702 -1.4040
H 0.1909 1.3923 2.0484
H -2.5447 -1.8517 1.6225
C -1.3781 -0.0620 1.8289
H -1.9338 -0.3604 -2.3287
H -1.5639 -0.2205 2.8920
H -0.9347 -2.0127 0.9745
H -2.0298 0.7573 1.5212
H 0.7199 -0.2619 2.2961
B 2.5629 0.8115 -1.4161
H 0.7731 -0.7460 -0.0345
F 2.8244 0.5139 0.9945
S -0.5203 0.9642 -1.0102
C 0.6035 0.2938 0.2508
H -2.8300 -1.9685 -0.7107
F 1.8002 2.3322 0.3256
O 2.6590 -0.4495 -1.8993
SMILES: OB(O)C(F)(F)[C@H]1CCCCCS1

10
CH6FNSi
H -0.6638 -1.0288 -0.9942
H -1.7206 1.2027 -1.0645
N -0.8350 1.0941 -0.5903
H 0.9878 0.3994 1.9531
Si 0.9808 -0.4345 0.7429
H -0.1172 1.3772 -1.2435
F 2.1336 0.1042 -0.2217
C -0.6294 -0.2989 -0.1759
H 1.2874 -1.8376 1.0725
H -1.4237 -0.5778 0.5217
SMILES: NC[SiH2]F

28
C12H10N2O4
H -0.5869 0.8820 0.5459
H -2.5446 -2.2151 1.6918
O -5.0405 -2.3260 4.5433
H 1.6390 0.2929 0.6513
N -4.2687 -2.4452 3.5987
C 2.3561 1.1896 -3.0445
H -3.8076 -0.3968 3.8271
H 2.5868 1.4491 -4.0654
C -1.9504 -0.0995 1.7816
H -2.1104 0.8063 2.3523
C -1.0830 -0.0589 0.7442
N 3.9815 2.8875 -2.3256
C 0.1406 -1.1555 -1.1244
H -1.4319 -2.0310 -0.0945
O 4.5343 3.4496 -1.3918
C 1.4321 0.2057 -2.7310
C 2.7504 1.5458 -0.6759
H 0.9251 -0.3226 -3.5267
C -3.5514 -1.2450 3.2147
C -0.7995 -1.1557 -0.1574
C -2.6850 -1.2703 2.1979
H 3.2918 2.0657 0.0985
O -4.0724 -3.4808 2.9780
C 2.9965 1.8478 -2.0055
O 4.1868 3.1273 -3.5061
H 0.1649 -2.0044 -1.7975
C 1.1309 -0.1065 -1.3995
C 1.8155 0.5641 -0.3795
SMILES: O=[N+]([O-])/C=C/C=C\C=C/c1ccc([N+](=O)[O-])cc1

28
C12H10N2O4
C 3.8562 2.5649 -1.9453
C -1.2914 -1.2031 0.2692
H 0.7825 0.5458 -0.2783
C -1.1945 -0.3773 1.3981
H 1.2903 -1.0392 -2.8962
N -4.1096 -1.5120 3.4192
C 1.4817 -0.2471 -2.1818
O -3.9815 -0.7516 4.3674
C 0.6267 -0.2266 -1.0198
H -0.3948 0.3446 1.4785
O -4.9916 -2.3512 3.3105
O 5.1313 4.3750 -1.4475
H -4.0675 -2.9610 1.1980
C 2.8671 1.7278 -1.6181
H 4.4657 2.5316 -2.8327
H -0.4971 -1.8813 -1.6232
N 4.2120 3.6603 -1.0653
O 3.5954 3.8084 -0.0189
H 3.0385 0.4868 -3.3774
C -3.2601 -2.2474 1.2353
C 2.4813 0.6217 -2.4593
C -2.1115 -0.4738 2.4300
C -2.3317 -2.1377 0.2111
C -3.1333 -1.4085 2.3296
H -2.4144 -2.7834 -0.6525
H -2.0488 0.1550 3.3039
H 2.3568 1.9101 -0.6828
C -0.3579 -1.1311 -0.8517
SMILES: O=[N+]([O-])/C=C/C=C\C=C\c1ccc([N+](=O)[O-])cc1

32
C15H10F2N4O
H -0.1392 1.8025 1.9677
C -0.2470 1.1277 1.1286
N 2.2517 -1.8652 3.7257
C 0.8877 -2.4013 0.3373
N -1.6393 3.9369 -2.2644
C -0.9471 3.6475 -1.2362
H -2.6403 2.7598 -0.3513
C 1.5664 -2.7370 1.4817
H 0.0982 3.9408 -1.1708
C 0.9585 -4.3440 -1.4438
C -0.9407 1.5007 0.0031
H 0.9896 -5.1427 -2.1429
C 1.0574 -0.5252 2.3955
H 0.1565 -2.1052 -2.5177
N 1.9928 -0.6753 4.2372
C -0.7293 -1.5887 -2.1671
C -1.5774 2.8613 -0.1323
C 0.3379 -0.1442 1.2194
C 0.8854 -3.4205 -0.6699
H 2.3215 -0.4256 5.1538
N 1.2900 0.1804 3.5134
C -1.0467 0.5782 -1.0487
H 2.0314 -3.7069 1.5698
F -1.2320 -0.8864 -3.2167
F -1.6682 -2.5212 -1.8464
C 1.6504 -1.7867 2.5258
C 0.2418 -1.0933 0.1687
C -0.4892 -0.6825 -0.9848
O -0.8707 4.6516 -3.1927
H -1.5836 0.8660 -1.9411
H -1.4919 4.7956 -3.9096
H -1.4746 3.4032 0.8087
SMILES: C#Cc1cc2n[nH]nc2c2cc(C/C=N/O)cc(C(F)F)c12